Proton affinities (calculated, gas phase, 298.15 K, machine-learned potential, ±2 kJ/mol):

**FC(F)(F)ON=Cc1ccccc1**

| ion formed | atom | proton affinity (kJ/mol) |
| --- | --- | --- |
| FC(F)(F)O[NH+]=Cc1ccccc1 | N | 835.7 |
| FC(F)(F)[OH+]N=Cc1ccccc1 | O | 701.2 |

**CC(=O)c1cccc(NCF)c1**

| ion formed | atom | proton affinity (kJ/mol) |
| --- | --- | --- |
| CC(=[OH+])c1cccc(NCF)c1 | O | 867.5 |
| CC(=O)c1cccc([NH2+]CF)c1 | N | 856.8 |

**CS(=O)(=O)CC=S**

| ion formed | atom | proton affinity (kJ/mol) |
| --- | --- | --- |
| CS(=O)(=[OH+])CC=S | O | 806.8 |
| CS(=O)(=O)CC=[SH+] | S | 799.4 |

**CN(C)CNC(=O)C(N)Br**

| ion formed | atom | proton affinity (kJ/mol) |
| --- | --- | --- |
| C[NH+](C)CNC(=O)C(N)Br | N | 957.8 |

**O=[N+]([O-])c1cccc2ncc(OC(F)(F)F)cc12**

| ion formed | atom | proton affinity (kJ/mol) |
| --- | --- | --- |
| O=[N+]([O-])c1cccc2[nH+]cc(OC(F)(F)F)cc12 | N | 885.3 |
| O=[N+]([O-])c1cccc2ncc([OH+]C(F)(F)F)cc12 | O | 662.7 |

**CC(=O)C(O)C(=O)OCC(C)C**

| ion formed | atom | proton affinity (kJ/mol) |
| --- | --- | --- |
| CC(=O)C(O)C(=[OH+])OCC(C)C | O | 855.0 |
| CC(=[OH+])C(O)C(=O)OCC(C)C | O | 847.2 |
| CC(=O)C([OH2+])C(=O)OCC(C)C | O | 834.0 |

**CC(CCOC1NC1P(C)C)c1ccccc1C(N)=O**

| ion formed | atom | proton affinity (kJ/mol) |
| --- | --- | --- |
| CC(CCOC1[NH2+]C1P(C)C)c1ccccc1C(N)=O | N | 1006.8 |
| CC(CCOC1NC1[PH+](C)C)c1ccccc1C(N)=O | P | 992.1 |
| CC(CCOC1NC1P(C)C)c1ccccc1C(N)=[OH+] | O | 914.0 |

**CC#Cc1nnc[nH]1**

| ion formed | atom | proton affinity (kJ/mol) |
| --- | --- | --- |
| CC#Cc1[nH]cn[nH+]1 | N | 941.9 |
| CC#Cc1n[nH+]c[nH]1 | N | 930.9 |